Distorted molecules: calculated positions (Å) and forces (eV/Å, ±0.009); atoms in the order of the SMILES, hydrogens last

**C=C[C@@H](C)N/C=C\B(O)O**

Energy above the relaxed shape: 0.250 eV

22
positions, forces
C -2.801 -1.239 0.844 -0.044 0.016 0.016
C -2.010 -0.685 -0.072 0.028 -0.015 0.001
C -0.684 -1.256 -0.493 0.006 0.014 -0.005
C -0.678 -1.599 -1.974 -0.016 0.000 0.020
N 0.410 -0.336 -0.224 -0.028 -0.029 -0.015
C 0.774 -0.028 1.048 0.013 0.019 -0.009
C 1.537 1.023 1.441 0.071 0.066 0.127
B 2.057 2.116 0.504 -0.713 -0.806 -0.926
O 2.807 3.183 0.812 1.531 0.904 4.596
O 1.748 2.074 -0.839 -0.333 -0.397 -0.337
H -3.746 -0.793 1.122 0.020 -0.010 -0.006
H -2.522 -2.159 1.341 0.008 -0.009 0.000
H -2.299 0.242 -0.555 -0.007 0.014 -0.006
H -0.502 -2.164 0.088 -0.001 -0.001 0.000
H 0.284 -2.016 -2.264 0.005 -0.003 -0.007
H -1.463 -2.318 -2.199 0.008 0.007 -0.003
H -0.861 -0.703 -2.569 0.006 -0.007 0.002
H 0.619 0.359 -0.926 0.015 0.026 -0.009
H 0.414 -0.744 1.780 0.004 0.004 0.008
H 1.763 1.056 2.501 -0.011 -0.012 -0.005
H 3.010 3.167 1.844 -0.569 0.229 -3.476
H 2.125 2.824 -1.303 0.005 -0.012 0.035

**FC(F)(F)[C@@H]1C=CCC[C@H]1[C@@H]1CO1**

Energy above the relaxed shape: 1.715 eV

24
positions, forces
F 2.159 -0.492 2.580 0.453 -0.229 -0.792
C 1.303 -1.086 1.628 0.543 6.491 2.313
F 1.957 -1.881 0.947 2.791 -3.476 -2.496
F 0.483 -1.673 2.383 -3.129 -2.277 1.427
C 0.733 0.066 0.809 -1.037 -0.540 -0.278
C 0.089 1.128 1.718 -4.069 -0.522 -4.848
C -1.136 1.734 1.415 4.924 -7.024 -3.458
C -1.914 1.288 0.177 0.781 2.384 1.465
C -1.051 0.663 -0.846 1.231 -0.568 -0.940
C -0.240 -0.514 -0.225 -0.440 1.223 -1.039
C 0.416 -1.377 -1.292 -0.030 0.227 0.666
C 1.017 -0.893 -2.510 -0.898 4.349 0.159
O -0.248 -1.483 -2.542 -0.657 -0.749 -0.303
H 1.544 0.446 0.188 0.372 0.361 0.485
H 0.655 1.384 2.486 2.176 1.373 3.439
H -1.419 2.408 2.029 -2.413 4.562 3.866
H -2.769 0.709 0.405 -0.758 -0.919 0.501
H -2.322 2.227 -0.153 -0.352 0.369 -0.781
H -0.338 1.385 -1.310 -0.499 -0.289 0.497
H -1.679 0.301 -1.655 0.109 -0.214 -0.113
H -0.976 -1.103 0.275 -0.505 -0.737 0.489
H 0.831 -2.292 -0.954 -0.023 -0.875 0.292
H 0.982 0.237 -2.678 0.034 -1.475 0.212
H 1.811 -1.304 -3.024 1.398 -1.441 -0.764

**COCCSC**

Energy above the relaxed shape: 0.228 eV

16
positions, forces
C 0.934 0.372 2.100 1.918 -1.711 0.028
O 0.606 -0.012 0.778 0.917 0.903 -0.028
C -0.575 -0.720 0.723 -0.306 -1.636 -0.770
C -0.935 -1.055 -0.737 1.622 0.655 0.771
S -1.399 0.346 -1.698 0.286 1.359 -0.826
C 0.243 1.067 -2.150 -0.915 0.085 0.341
H 1.116 -0.582 2.701 -0.231 1.233 -0.441
H 1.894 0.949 2.075 -0.925 -0.501 -0.095
H 0.175 0.950 2.567 -0.805 0.543 0.331
H -1.363 -0.154 1.156 -0.926 0.537 0.462
H -0.479 -1.671 1.282 -0.011 0.163 -0.018
H -1.761 -1.705 -0.809 -0.947 -0.869 0.247
H -0.089 -1.528 -1.232 0.099 -0.190 0.103
H 0.063 1.895 -2.832 -0.209 0.002 0.016
H 0.796 0.319 -2.684 0.426 -0.355 -0.074
H 0.763 1.437 -1.271 0.008 -0.220 -0.047

**C#CCOCOCCc1ccccc1**

Energy above the relaxed shape: 5.906 eV

28
positions, forces
C 1.194 0.230 -4.043 -3.207 0.586 4.371
C 0.466 0.414 -2.991 3.995 -0.233 -5.032
C -0.332 0.874 -1.809 1.358 -4.191 -0.299
O -0.060 2.144 -1.392 2.494 1.579 2.125
C 1.320 2.266 -0.762 -4.370 -18.748 -5.384
O 1.411 1.174 0.389 1.367 2.099 -5.137
C 0.744 1.609 1.475 -3.841 -1.870 0.128
C 0.521 0.268 2.288 5.722 7.102 5.234
C -0.080 -0.614 1.539 -9.136 -8.040 -2.480
C -1.585 -0.732 1.712 0.366 3.589 -1.346
C -2.398 -1.503 0.918 1.290 -2.206 -0.903
C -1.719 -2.535 0.141 3.285 2.941 2.291
C -0.276 -2.665 0.110 -5.017 5.040 3.966
C 0.432 -1.736 0.918 0.261 0.885 -1.272
H 1.713 -0.027 -4.968 -0.440 0.210 0.897
H -1.309 0.786 -2.224 -1.181 0.490 0.424
H -0.180 -0.045 -1.052 -0.503 2.450 -0.980
H 1.446 3.050 -0.442 1.982 14.563 5.784
H 2.012 1.833 -1.482 0.140 0.553 0.124
H -0.329 1.960 1.113 2.024 0.033 1.252
H 1.397 2.247 1.965 0.321 1.907 1.591
H 1.550 -0.060 2.570 -0.459 0.249 -0.225
H 0.060 0.553 3.259 -0.131 -0.383 -0.708
H -2.172 0.168 2.092 1.253 -1.092 0.395
H -3.523 -1.438 0.911 1.520 -0.091 0.118
H -2.331 -3.203 -0.247 -2.343 -3.093 -2.361
H 0.289 -3.351 -0.296 2.116 -3.799 -2.477
H 1.490 -1.711 0.880 1.133 -0.531 -0.097